Computed bond dissociation enthalpy by substituent (gas phase, 298.15 K, ±0.5 kcal/mol)

substituent	molecule	product	bond dissociation enthalpy (kcal/mol)
propargyl	C#CCc1ccc(C#N)o1	C#CCc1[c]cc(C#N)o1 + [H]	120.1
tert-butyl	CC(C)(C)c1ccc(C#N)o1	CC(C)(C)c1[c]cc(C#N)o1 + [H]	120.3
aminomethyl	N#Cc1ccc(CN)o1	N#Cc1c[c]c(CN)o1 + [H]	120.6
2-thienyl	N#Cc1ccc(-c2cccs2)o1	N#Cc1c[c]c(-c2cccs2)o1 + [H]	120.8
methoxy	COc1ccc(C#N)o1	COc1[c]cc(C#N)o1 + [H]	121.5
phosphono	N#Cc1ccc(P(=O)(O)O)o1	N#Cc1c[c]c(P(=O)(O)O)o1 + [H]	121.8
cyano	N#Cc1ccc(C#N)o1	N#Cc1[c]cc(C#N)o1 + [H]	121.8
chloro	N#Cc1ccc(Cl)o1	N#Cc1c[c]c(Cl)o1 + [H]	122.0